**Bond lengths and angles, calculated (isolated molecules, atoms numbered as in the SMILES, hydrogens last)**

**CS(=O)(=O)c1cnccc1Cc1ccccc1**

bond	length (Å)
C1-S2	1.766
S2=O3	1.433
S2=O4	1.434
S2-C5	1.775
C5:C6	1.395
C6:N7	1.333
N7:C8	1.333
C8:C9	1.389
C9:C10	1.392
C10-C11	1.507
C11-C12	1.513
C12:C13	1.393
C13:C14	1.391
C14:C15	1.391
C15:C16	1.391
C16:C17	1.390
C10:C5	1.403
C17:C12	1.396

angle	value (degrees)
C1-S2-O3	107.2
C1-S2-O4	108.6
C1-S2-C5	104.1
O3-S2-O4	119.8
O3-S2-C5	107.0
O4-S2-C5	109.0
S2-C5-C6	115.7
S2-C5-C10	124.5
C6-C5-C10	119.8
C5-C6-N7	124.0
C6-N7-C8	116.4
N7-C8-C9	123.8
C8-C9-C10	120.6
C9-C10-C11	119.2

**CS(=O)(=O)c1cnccc1O**

bond	length (Å)
C1-S2	1.764
S2=O3	1.446
S2=O4	1.428
S2-C5	1.750
C5:C6	1.397
C6:N7	1.326
N7:C8	1.343
C8:C9	1.382
C9:C10	1.395
C10-O11	1.335
C10:C5	1.403

angle	value (degrees)
C1-S2-O3	107.1
C1-S2-O4	108.1
C1-S2-C5	103.9
O3-S2-O4	120.0
O3-S2-C5	107.0
O4-S2-C5	109.5
S2-C5-C6	118.8
S2-C5-C10	121.9
C6-C5-C10	119.3
C5-C6-N7	123.9
C6-N7-C8	116.1
N7-C8-C9	124.8
C8-C9-C10	119.0
C9-C10-O11	118.6

**CSc1ccncc1Br**

bond	length (Å)
C1-S2	1.807
S2-C3	1.765
C3:C4	1.395
C4:C5	1.387
C5:N6	1.335
N6:C7	1.331
C7:C8	1.393
C8-Br9	1.883
C8:C3	1.396

angle	value (degrees)
C1-S2-C3	100.4
S2-C3-C4	119.3
S2-C3-C8	124.3
C4-C3-C8	116.4
C3-C4-C5	119.8
C4-C5-N6	123.5
C5-N6-C7	117.2
N6-C7-C8	123.3
C7-C8-Br9	117.8
C7-C8-C3	119.8
Br9-C8-C3	122.4

**CSc1ccncc1C#N**

bond	length (Å)
C1-S2	1.808
S2-C3	1.754
C3:C4	1.395
C4:C5	1.386
C5:N6	1.338
N6:C7	1.327
C7:C8	1.401
C8-C9	1.430
C9#N10	1.158
C8:C3	1.402

angle	value (degrees)
C1-S2-C3	104.2
S2-C3-C4	117.4
S2-C3-C8	126.0
C4-C3-C8	116.6
C3-C4-C5	119.7
C4-C5-N6	124.0
C5-N6-C7	116.6
N6-C7-C8	124.0
C7-C8-C9	118.0
C7-C8-C3	119.1
C9-C8-C3	122.9
C8-C9-N10	178.4